Bond dissociation enthalpy by substituent, computed (gas phase, 298.15 K, from a machine-learned potential, ±0.02 eV)

substituent,molecule,product,bond dissociation enthalpy (eV)
4-methylphenyl,Cc1ccc(CC(=N)N)cc1,Cc1ccc(CC(=[N])N)cc1 + [H],4.147
2-furyl,N=C(N)Cc1ccco1,[N]=C(N)Cc1ccco1 + [H],4.154
vinyl,C=CCC(=N)N,C=CCC(=[N])N + [H],4.155
difluoromethyl,N=C(N)CC(F)F,[N]=C(N)CC(F)F + [H],4.166
carbamoyl,N=C(N)CC(N)=O,[N]=C(N)CC(N)=O + [H],4.169
methoxycarbonyl,COC(=O)CC(=N)N,COC(=O)CC(=[N])N + [H],4.170
chloro,N=C(N)CCl,[N]=C(N)CCl + [H],4.183
trimethylsilyl,C[Si](C)(C)CC(=N)N,C[Si](C)(C)CC(=[N])N + [H],4.187

substituent,molecule,product,bond dissociation enthalpy (eV)
cyano,CN(C)c1cccc(C(=O)OCC#N)c1,CN(C)c1cccc(C(=O)O[CH]C#N)c1 + [H],3.899
carboxy,CN(C)c1cccc(C(=O)OCC(=O)O)c1,CN(C)c1cccc(C(=O)O[CH]C(=O)O)c1 + [H],3.975
carbamoyl,CN(C)c1cccc(C(=O)OCC(N)=O)c1,CN(C)c1cccc(C(=O)O[CH]C(N)=O)c1 + [H],4.006
methyl,CCOC(=O)c1cccc(N(C)C)c1,C[CH]OC(=O)c1cccc(N(C)C)c1 + [H],4.226
ethyl,CCCOC(=O)c1cccc(N(C)C)c1,CC[CH]OC(=O)c1cccc(N(C)C)c1 + [H],4.241
aminomethyl,CN(C)c1cccc(C(=O)OCCN)c1,CN(C)c1cccc(C(=O)O[CH]CN)c1 + [H],4.242
amino,CN(C)c1cccc(C(=O)OCN)c1,CN(C)c1cccc(C(=O)O[CH]N)c1 + [H],4.258
bromo,CN(C)c1cccc(C(=O)OCBr)c1,CN(C)c1cccc(C(=O)O[CH]Br)c1 + [H],4.295

substituent,molecule,product,bond dissociation enthalpy (eV)
cyclobutyl,ethylcyclobutane (CCC1CCC1),[CH2]CC1CCC1 + [H],4.397
2-hydroxyethyl,1-butanol (CCCCO),[CH2]CCCO + [H],4.400
formyl,propanal (CCC=O),[CH2]CC=O + [H],4.409
phenyl,ethylbenzene (CCc1ccccc1),[CH2]Cc1ccccc1 + [H],4.413
hydroxy,ethanol (CCO),[CH2]CO + [H],4.418
acetamido,CCNC(C)=O,[CH2]CNC(C)=O + [H],4.430
propynyl,CC#CCC,[CH2]CC#CC + [H],4.432
peroxycarboxy,CCC(=O)OO,[CH2]CC(=O)OO + [H],4.433